## Calculated conformers (gas phase, atoms numbered as in the SMILES, hydrogens last, ±0.004 eV)

### CC(=O)N[C@H]1CC[C@H](/N=C/c2n[nH]c3cnncc23)C1

| conformer | shape | relative energy (eV) |
| --- | --- | --- |
| 1 | C1-C2-N4-C5 -177°; C2-N4-C5-C6 174°; C7-C8-N9-C10 127°; N9-C10-C11-N12 180° | 0.000 |
| 2 | C1-C2-N4-C5 -180°; C2-N4-C5-C6 166°; C7-C8-N9-C10 123°; N9-C10-C11-N12 178° | 0.004 |
| 3 | C1-C2-N4-C5 178°; C2-N4-C5-C6 76°; C7-C8-N9-C10 125°; N9-C10-C11-N12 -180° | 0.008 |
| 4 | C1-C2-N4-C5 174°; C2-N4-C5-C6 77°; C7-C8-N9-C10 126°; N9-C10-C11-N12 -178° | 0.009 |

### CC(=O)N[C@H]1CC[C@H](/N=C\c2n[nH]c3cnncc23)C1

| conformer | shape | relative energy (eV) |
| --- | --- | --- |
| 1 | C1-C2-N4-C5 -30°; C2-N4-C5-C6 180°; C7-C8-N9-C10 159°; N9-C10-C11-N12 10°; hydrogen bond N13-H···O3 2.10 Å | 0.000 |
| 2 | C1-C2-N4-C5 -171°; C2-N4-C5-C6 -179°; C7-C8-N9-C10 177°; N9-C10-C11-N12 126° | 0.072 |
| 3 | C1-C2-N4-C5 -179°; C2-N4-C5-C6 74°; C7-C8-N9-C10 156°; N9-C10-C11-N12 12° | 0.091 |
| 4 | C1-C2-N4-C5 -176°; C2-N4-C5-C6 178°; C7-C8-N9-C10 158°; N9-C10-C11-N12 9° | 0.099 |
| 5 | C1-C2-N4-C5 -180°; C2-N4-C5-C6 80°; C7-C8-N9-C10 92°; N9-C10-C11-N12 -19° | 0.101 |

### CC(=O)N[C@H]1CC[C@@H](/N=C/c2n[nH]c3cnncc23)C1

| conformer | shape | relative energy (eV) |
| --- | --- | --- |
| 1 | C1-C2-N4-C5 -175°; C2-N4-C5-C6 88°; C7-C8-N9-C10 -124°; N9-C10-C11-N12 180° | 0.000 |
| 2 | C1-C2-N4-C5 -178°; C2-N4-C5-C6 90°; C7-C8-N9-C10 -126°; N9-C10-C11-N12 179° | 0.000 |
| 3 | C1-C2-N4-C5 179°; C2-N4-C5-C6 163°; C7-C8-N9-C10 -128°; N9-C10-C11-N12 -180° | 0.005 |
| 4 | C1-C2-N4-C5 -177°; C2-N4-C5-C6 100°; C7-C8-N9-C10 -127°; N9-C10-C11-N12 179° | 0.006 |
| 5 | C1-C2-N4-C5 -179°; C2-N4-C5-C6 86°; C7-C8-N9-C10 -117°; N9-C10-C11-N12 -179° | 0.016 |

### CC(=O)N[C@H]1CC[C@@H](/N=C\c2n[nH]c3cnncc23)C1

| conformer | shape | relative energy (eV) |
| --- | --- | --- |
| 1 | C1-C2-N4-C5 -176°; C2-N4-C5-C6 81°; C7-C8-N9-C10 -121°; N9-C10-C11-N12 -140°; hydrogen bond N4-H···N9 2.21 Å | 0.000 |
| 2 | C1-C2-N4-C5 -173°; C2-N4-C5-C6 81°; C7-C8-N9-C10 -143°; N9-C10-C11-N12 -28°; hydrogen bond N4-H···N9 2.26 Å | 0.016 |
| 3 | C1-C2-N4-C5 175°; C2-N4-C5-C6 156°; C7-C8-N9-C10 -153°; N9-C10-C11-N12 -18° | 0.037 |
| 4 | C1-C2-N4-C5 -179°; C2-N4-C5-C6 164°; C7-C8-N9-C10 -158°; N9-C10-C11-N12 -16° | 0.080 |
| 5 | C1-C2-N4-C5 -178°; C2-N4-C5-C6 84°; C7-C8-N9-C10 -88°; N9-C10-C11-N12 15° | 0.098 |

### CC(=O)N[C@@H]1CC[C@H](NN)CC1

| conformer | shape | relative energy (eV) |
| --- | --- | --- |
| 1 | C1-C2-N4-C5 -174°; C2-N4-C5-C6 -157°; C7-C8-N9-N10 72°; C8-N9-N10-H24 29°; N4 on C5 equatorial; N9 on C8 axial | 0.000 |
| 2 | C1-C2-N4-C5 -178°; C2-N4-C5-C6 -158°; C7-C8-N9-N10 169°; C8-N9-N10-H24 -88°; N4 on C5 axial; N9 on C8 equatorial | 0.059 |
| 3 | C1-C2-N4-C5 174°; C2-N4-C5-C6 -81°; C7-C8-N9-N10 -70°; C8-N9-N10-H24 -95°; N4 on C5 axial; N9 on C8 equatorial | 0.090 |
| 4 | C1-C2-N4-C5 -11°; C2-N4-C5-C6 -87°; C7-C8-N9-N10 -69°; C8-N9-N10-H24 -94°; N4 on C5 axial; N9 on C8 equatorial | 0.202 |

### CC(=O)N[C@H]1CC[C@](O)(C(=O)N[C@H]2CCSC[C@H](Br)C2)SC1

| conformer | shape | relative energy (eV) |
| --- | --- | --- |
| 1 | C1-C2-N4-C5 178°; C2-N4-C5-C6 -63°; C7-C8-O9-H32 -129°; C7-C8-C10-O11 118°; C8-C10-N12-C13 -175°; N4 on C5 equatorial; O9 on C8 axial; C10 on C8 equatorial; hydrogen bond O9-H···O11 1.94 Å | 0.000 |
| 2 | C1-C2-N4-C5 -177°; C2-N4-C5-C6 80°; C7-C8-O9-H32 159°; C7-C8-C10-O11 -72°; C8-C10-N12-C13 -176°; N4 on C5 equatorial; O9 on C8 axial; C10 on C8 equatorial | 0.040 |
| 3 | C1-C2-N4-C5 -177°; C2-N4-C5-C6 81°; C7-C8-O9-H32 158°; C7-C8-C10-O11 -77°; C8-C10-N12-C13 -180°; N4 on C5 equatorial; O9 on C8 axial; C10 on C8 equatorial | 0.095 |
| 4 | C1-C2-N4-C5 179°; C2-N4-C5-C6 164°; C7-C8-O9-H32 155°; C7-C8-C10-O11 -66°; C8-C10-N12-C13 -174°; N4 on C5 equatorial; O9 on C8 axial; C10 on C8 equatorial | 0.105 |
| 5 | C1-C2-N4-C5 -11°; C2-N4-C5-C6 152°; C7-C8-O9-H32 158°; C7-C8-C10-O11 -69°; C8-C10-N12-C13 -173°; N4 on C5 equatorial; O9 on C8 axial; C10 on C8 equatorial | 0.119 |